Calculated conformers of CCOCN(CP(C)C)c1nnns1 (gas phase, atoms numbered as in the SMILES, hydrogens last, ±0.4 kJ/mol)

conformer,shape,energy above the lowest (kJ/mol)
1,C1-C2-O3-C4 177°; C2-O3-C4-N5 73°; O3-C4-N5-C6 64°; C4-N5-C6-P7 -85°; N5-C6-P7-C8 -153°,0.00
2,C1-C2-O3-C4 -179°; C2-O3-C4-N5 -65°; O3-C4-N5-C6 122°; C4-N5-C6-P7 71°; N5-C6-P7-C8 74°,2.39
3,C1-C2-O3-C4 -94°; C2-O3-C4-N5 70°; O3-C4-N5-C6 67°; C4-N5-C6-P7 82°; N5-C6-P7-C8 -179°,6.68
4,C1-C2-O3-C4 -178°; C2-O3-C4-N5 180°; O3-C4-N5-C6 86°; C4-N5-C6-P7 82°; N5-C6-P7-C8 177°,6.97
5,C1-C2-O3-C4 -179°; C2-O3-C4-N5 180°; O3-C4-N5-C6 83°; C4-N5-C6-P7 101°; N5-C6-P7-C8 52°,8.02